## Isomers (calculated, gas phase, 298.15 K)

### C12H25NOS (±0.03 eV)

isomer: enthalpy above the lowest of these (eV)
CSCC(C)(C)[C@H]1CNC[C@](C)(CO)C1: 0.000
CS[C@]1(C(C)(C)CN(C)C)CCCOC1: 0.935

### C10H17ClN4O2S (±0.012 eV)

CN(C)[C@]12[C@H](CCN1/C=N/O)S[C@@H](Cl)[C@H]2C(N)=O: 0.000
CN(C)[C@]12[C@@H](C(N)=O)[C@@H](Cl)S[C@H]1CCN2/C=N/O: 0.003
CN(C)[C@]12[C@@H](C(N)=O)[C@H](Cl)S[C@H]1CCN2/C=N\O: 0.004
CN(C)[C@]12[C@@H](C(N)=O)[C@@H](Cl)S[C@H]1CCN2/C=N\O: 0.066

### C6H10BNO4 (±0.01 eV)

C=C(CO/C=C\B(O)O)C(N)=O: 0.000
C=C(CO/C=C/B(O)O)C(N)=O: 0.009